**Bond strengths of CC#CNC(=O)NCC(C)=O, calculated (isolated molecules, 298.15 K, ±0.5 kcal/mol)**

{"bond": "C-N", "radicals_formed": "[C]#CC + CC(=O)CNC([NH])=O", "bond_dissociation_enthalpy_kcal_per_mol": 123.2}
{"bond": "C-C", "radicals_formed": "methyl radical ([CH3]) + [C]#CNC(=O)NCC(C)=O", "bond_dissociation_enthalpy_kcal_per_mol": 112.7}
{"bond": "N-H", "radicals_formed": "CC#CNC(=O)[N]CC(C)=O + hydrogen atom ([H])", "bond_dissociation_enthalpy_kcal_per_mol": 107.7}
{"bond": "C-N", "radicals_formed": "CC#CN[C]=O + CC(=O)C[NH]", "bond_dissociation_enthalpy_kcal_per_mol": 100.4}
{"bond": "C-H", "radicals_formed": "[CH2]C(=O)CNC(=O)NC#CC + hydrogen atom ([H])", "bond_dissociation_enthalpy_kcal_per_mol": 96.3}
{"bond": "C-N", "radicals_formed": "CC#CNC([NH])=O + [CH2]C(C)=O", "bond_dissociation_enthalpy_kcal_per_mol": 90.5}
{"bond": "N-H", "radicals_formed": "CC#C[N]C(=O)NCC(C)=O + hydrogen atom ([H])", "bond_dissociation_enthalpy_kcal_per_mol": 90.4}
{"bond": "C-H", "radicals_formed": "[CH2]C#CNC(=O)NCC(C)=O + hydrogen atom ([H])", "bond_dissociation_enthalpy_kcal_per_mol": 89.6}
{"bond": "C-C", "radicals_formed": "CC#CNC(=O)NC[C]=O + methyl radical ([CH3])", "bond_dissociation_enthalpy_kcal_per_mol": 87.1}
{"bond": "C-H", "radicals_formed": "CC#CNC(=O)N[CH]C(C)=O + hydrogen atom ([H])", "bond_dissociation_enthalpy_kcal_per_mol": 80.9}
{"bond": "C-C", "radicals_formed": "[CH2]NC(=O)NC#CC + acetyl radical (C[C]=O)", "bond_dissociation_enthalpy_kcal_per_mol": 78.7}
{"bond": "C-N", "radicals_formed": "CC#C[NH] + CC(=O)CN[C]=O", "bond_dissociation_enthalpy_kcal_per_mol": 78.7}